Conformers of COC(=O)c1nonc1Oc1ccccc1C (computed, isolated molecules, atoms numbered as in the SMILES, hydrogens last, machine-learned potential, ±0.1 kcal/mol):

conformer	shape	relative energy (kcal/mol)
1	C1-O2-C3-O4 0°; O2-C3-C5-N6 0°; N8-C9-O10-C11 -6°; C9-O10-C11-C12 105°	0.00
2	C1-O2-C3-O4 1°; O2-C3-C5-N6 4°; N8-C9-O10-C11 -1°; C9-O10-C11-C12 104°	0.00
3	C1-O2-C3-O4 1°; O2-C3-C5-N6 18°; N8-C9-O10-C11 -123°; C9-O10-C11-C12 38°	0.05
4	C1-O2-C3-O4 -4°; O2-C3-C5-N6 150°; N8-C9-O10-C11 130°; C9-O10-C11-C12 -36°	0.51
5	C1-O2-C3-O4 0°; O2-C3-C5-N6 -173°; N8-C9-O10-C11 5°; C9-O10-C11-C12 -101°	0.64